Bonds broken and formed, calculated (isolated molecules, 298.15 K, bond dissociation enthalpies in kcal/mol, from a machine-learned potential, ±0.5 kcal/mol):

O=C1CC1CF + chloromethane (CCl) -> methane (C) + O=C1CC1C(F)Cl: ΔH -5.8 kcal/mol
  broken: H-C in O=C1CC1CF 97.8, C-Cl in chloromethane (CCl) 83.6
  formed: H-C in methane (C) 104.7, C-Cl in O=C1CC1C(F)Cl 82.5